**Bonds broken and formed (computed, isolated molecules, 298.15 K, bond dissociation enthalpies in kcal/mol, ±0.6 kcal/mol)**

CSc1cccc(C(=O)OCS)c1 + Cl (hydrogen chloride) -> O=C(OCS)c1cccc(SCCl)c1 + [H][H] (hydrogen)
Broken: C-H in CSc1cccc(C(=O)OCS)c1 94.3, Cl-H in Cl (hydrogen chloride) 103.0
Formed: C-Cl in O=C(OCS)c1cccc(SCCl)c1 75.1, H-H in [H][H] (hydrogen) 104.1
ΔH = 197.3 - 179.2 = 18.1 kcal/mol